Conformers, calculated (gas phase, atoms numbered as in the SMILES, hydrogens last, machine-learned potential, ±0.1 kcal/mol)

**FC(F)(F)/C=C\OCc1ccc(C(F)(F)F)cc1**

{"conformer": "1", "shape": "F1-C2-C5-C6 -176°; C5-C6-O7-C8 163°; C6-O7-C8-C9 -71°; O7-C8-C9-C10 153°; C11-C12-C13-F14 22°", "delta_e_kcal_per_mol": 0.00}
{"conformer": "2", "shape": "F1-C2-C5-C6 -57°; C5-C6-O7-C8 163°; C6-O7-C8-C9 -73°; O7-C8-C9-C10 -26°; C11-C12-C13-F14 30°", "delta_e_kcal_per_mol": 0.02}
{"conformer": "3", "shape": "F1-C2-C5-C6 -177°; C5-C6-O7-C8 166°; C6-O7-C8-C9 -71°; O7-C8-C9-C10 -25°; C11-C12-C13-F14 142°", "delta_e_kcal_per_mol": 0.04}

**FC(F)(F)/C=C\OCc1ccncc1**

{"conformer": "1", "shape": "F1-C2-C5-C6 177°; C5-C6-O7-C8 -166°; C6-O7-C8-C9 75°; O7-C8-C9-C10 -163°", "delta_e_kcal_per_mol": 0.00}
{"conformer": "2", "shape": "F1-C2-C5-C6 -57°; C5-C6-O7-C8 164°; C6-O7-C8-C9 -72°; O7-C8-C9-C10 -27°", "delta_e_kcal_per_mol": 0.00}
{"conformer": "3", "shape": "F1-C2-C5-C6 -180°; C5-C6-O7-C8 -177°; C6-O7-C8-C9 -177°; O7-C8-C9-C10 176°", "delta_e_kcal_per_mol": 0.92}
{"conformer": "4", "shape": "F1-C2-C5-C6 -61°; C5-C6-O7-C8 -174°; C6-O7-C8-C9 -176°; O7-C8-C9-C10 -95°", "delta_e_kcal_per_mol": 1.97}

**FC(F)(F)CO/C=C/C1CCC1**

{"conformer": "1", "shape": "F1-C2-C5-O6 180°; C2-C5-O6-C7 -178°; C5-O6-C7-C8 -1°; C7-C8-C9-C10 -128°", "delta_e_kcal_per_mol": 0.00}
{"conformer": "2", "shape": "F1-C2-C5-O6 179°; C2-C5-O6-C7 179°; C5-O6-C7-C8 -1°; C7-C8-C9-C10 -132°", "delta_e_kcal_per_mol": 1.28}
{"conformer": "3", "shape": "F1-C2-C5-O6 -59°; C2-C5-O6-C7 -95°; C5-O6-C7-C8 9°; C7-C8-C9-C10 128°", "delta_e_kcal_per_mol": 1.47}
{"conformer": "4", "shape": "F1-C2-C5-O6 -178°; C2-C5-O6-C7 -84°; C5-O6-C7-C8 166°; C7-C8-C9-C10 -126°", "delta_e_kcal_per_mol": 1.63}
{"conformer": "5", "shape": "F1-C2-C5-O6 -58°; C2-C5-O6-C7 -95°; C5-O6-C7-C8 9°; C7-C8-C9-C10 -58°", "delta_e_kcal_per_mol": 3.98}